# Calculated conformers (isolated molecules, atoms numbered as in the SMILES, hydrogens last, from a machine-learned potential, ±0.4 kJ/mol)

## C=C[C@H](C[C@@H](C=C)[Si](C)(C)C)C(=O)O

| conformer | shape | relative energy (kJ/mol) |
| --- | --- | --- |
| 1 | C1-C2-C3-C4 -109°; C2-C3-C4-C5 67°; C3-C4-C5-C6 64°; C4-C5-C6-C7 -133°; C4-C5-Si8-C9 57° | 0.0 |
| 2 | C1-C2-C3-C4 -109°; C2-C3-C4-C5 68°; C3-C4-C5-C6 66°; C4-C5-C6-C7 21°; C4-C5-Si8-C9 66° | 1.1 |
| 3 | C1-C2-C3-C4 -120°; C2-C3-C4-C5 167°; C3-C4-C5-C6 65°; C4-C5-C6-C7 -128°; C4-C5-Si8-C9 -63° | 3.5 |
| 4 | C1-C2-C3-C4 13°; C2-C3-C4-C5 72°; C3-C4-C5-C6 66°; C4-C5-C6-C7 -130°; C4-C5-Si8-C9 -59° | 4.9 |
| 5 | C1-C2-C3-C4 12°; C2-C3-C4-C5 160°; C3-C4-C5-C6 59°; C4-C5-C6-C7 -126°; C4-C5-Si8-C9 53° | 6.8 |

## C=C[C@@H](C[C@@H](C=C)C(=O)O)[Si](C)(C)C

| conformer | shape | relative energy (kJ/mol) |
| --- | --- | --- |
| 1 | C1-C2-C3-C4 130°; C2-C3-C4-C5 -64°; C3-C4-C5-C6 176°; C4-C5-C6-C7 -121°; C4-C5-C8-O9 -39° | 0.0 |
| 2 | C1-C2-C3-C4 131°; C2-C3-C4-C5 -62°; C3-C4-C5-C6 171°; C4-C5-C6-C7 7°; C4-C5-C8-O9 -19° | 1.7 |
| 3 | C1-C2-C3-C4 -23°; C2-C3-C4-C5 -67°; C3-C4-C5-C6 176°; C4-C5-C6-C7 -120°; C4-C5-C8-O9 117° | 3.6 |
| 4 | C1-C2-C3-C4 129°; C2-C3-C4-C5 -58°; C3-C4-C5-C6 -50°; C4-C5-C6-C7 -104°; C4-C5-C8-O9 36° | 6.9 |
| 5 | C1-C2-C3-C4 -19°; C2-C3-C4-C5 -165°; C3-C4-C5-C6 66°; C4-C5-C6-C7 -118°; C4-C5-C8-O9 -89° | 7.9 |

## C#C/C=C/C=N\CF

| conformer | shape | relative energy (kJ/mol) |
| --- | --- | --- |
| 1 | C3-C4-C5-N6 -180°; C5-N6-C7-F8 -180° | 0.0 |
| 2 | C3-C4-C5-N6 -28°; C5-N6-C7-F8 -159° | 13.3 |
| 3 | C3-C4-C5-N6 -44°; C5-N6-C7-F8 -8° | 19.9 |

## C#C/C=C\C=N/CF

| conformer | shape | relative energy (kJ/mol) |
| --- | --- | --- |
| 1 | C3-C4-C5-N6 179°; C5-N6-C7-F8 1° | 0.0 |
| 2 | C3-C4-C5-N6 -180°; C5-N6-C7-F8 -180° | 5.3 |
| 3 | C3-C4-C5-N6 53°; C5-N6-C7-F8 147° | 17.3 |

## C#C/C=C\C=N\CF

| conformer | shape | relative energy (kJ/mol) |
| --- | --- | --- |
| 1 | C3-C4-C5-N6 -180°; C5-N6-C7-F8 0° | 0.0 |
| 2 | C3-C4-C5-N6 180°; C5-N6-C7-F8 -180° | 15.2 |
| 3 | C3-C4-C5-N6 1°; C5-N6-C7-F8 0° | 19.7 |
| 4 | C3-C4-C5-N6 -8°; C5-N6-C7-F8 133° | 33.4 |

## O=C(O)C[SiH2]OCCCl

| conformer | shape | relative energy (kJ/mol) |
| --- | --- | --- |
| 1 | O1-C2-O3-H10 0°; O1-C2-C4-Si5 -74°; C2-C4-Si5-O6 70°; C4-Si5-O6-C7 -82°; Si5-O6-C7-C8 -129° | 0.0 |
| 2 | O1-C2-O3-H10 -1°; O1-C2-C4-Si5 80°; C2-C4-Si5-O6 -71°; C4-Si5-O6-C7 76°; Si5-O6-C7-C8 160° | 1.1 |
| 3 | O1-C2-O3-H10 0°; O1-C2-C4-Si5 -58°; C2-C4-Si5-O6 -45°; C4-Si5-O6-C7 118°; Si5-O6-C7-C8 -113° | 3.8 |
| 4 | O1-C2-O3-H10 1°; O1-C2-C4-Si5 -98°; C2-C4-Si5-O6 44°; C4-Si5-O6-C7 53°; Si5-O6-C7-C8 176° | 4.3 |
| 5 | O1-C2-O3-H10 0°; O1-C2-C4-Si5 3°; C2-C4-Si5-O6 -66°; C4-Si5-O6-C7 95°; Si5-O6-C7-C8 -179° | 6.4 |